Calculated geometry (gas phase, Å, at the energy minimum):

37
C11H20ClFO2S2
H 0.561 5.261 -1.515
C 0.127 -1.044 0.146
H 0.926 -2.337 -2.352
H -1.697 0.936 2.355
H -1.553 1.363 0.671
O -0.426 4.415 1.014
H 0.962 0.921 2.330
S 0.003 3.566 -0.062
C -1.033 0.872 1.492
H -1.627 -3.348 -1.814
C 1.011 2.256 0.669
H 0.044 2.401 2.544
H -2.373 -2.250 -0.659
O -0.979 2.986 -0.939
H 1.876 2.791 1.068
C -0.902 -0.608 1.195
C 0.945 -2.873 -1.405
S 1.697 1.166 -0.585
C 0.332 0.029 -0.932
C -0.385 -3.496 0.601
H 0.842 -3.935 -1.635
H -1.143 -3.216 1.325
H 1.918 -2.726 -0.939
C 0.268 1.603 1.837
Cl 1.100 -3.836 1.538
H 1.566 3.811 -1.811
H 1.918 4.894 -0.417
H -1.894 -0.982 0.933
F -0.565 -1.238 2.403
H 0.646 -0.423 -1.870
C -0.194 -2.430 -0.479
C 1.149 4.470 -1.056
H -0.665 -4.437 0.133
H -1.473 -1.609 -2.035
C -1.496 -2.402 -1.287
H -0.562 0.610 -1.146
H 1.072 -1.159 0.683
SMILES: CC(C)(CCl)[C@H]1CS[C@@H](S(C)(=O)=O)CC[C@@H]1F